Computed isomers (isolated molecules, 298.15 K):

C11H15N3O (±0.2 kcal/mol):

isomer                     relative enthalpy (kcal/mol)
CC(=O)NCN(C)/C=C/c1ccncc1  0.0
CC(=O)NCN(C)/C=C\c1ccncc1  4.6

C14H18N2O2 (±0.3 kcal/mol):

isomer                        relative enthalpy (kcal/mol)
O=C(Nc1ccccc1/C=N/O)C1CCCCC1  0.0
O=C(Nc1ccccc1/C=N\O)C1CCCCC1  4.7

C14H14O2 (±0.7 kcal/mol):

isomer                               relative enthalpy (kcal/mol)
OCOc1cccc(Cc2ccccc2)c1               0.0
CC(=O)CCc1cccc(-c2ccco2)c1           2.7
Cc1ccc(C/C(O)=C/c2ccco2)cc1          10.0
C#CC[C@@H]1C(=O)OC[C@H]1c1ccc(C)cc1  23.3